Geometry (calculated, isolated molecules, Å, at the energy minimum)

18
C6H8O4
O 0.804 -1.231 -0.987
H 0.876 1.659 0.557
C -0.536 -0.027 0.532
O -2.521 0.576 -0.729
H -2.701 -0.297 -1.088
C 1.483 0.004 -0.698
H -0.078 1.474 -0.935
H 3.049 -1.309 0.167
O -1.136 -2.193 -0.421
H -2.085 1.354 1.080
H -2.572 -0.345 1.128
C -1.995 0.396 0.572
H 1.920 0.355 -1.634
C -0.371 -1.280 -0.307
O 3.019 0.491 1.081
C 0.430 0.946 -0.130
C 2.615 -0.300 0.268
H -0.202 -0.274 1.544
SMILES: O=C[C@@H]1C[C@@H](CO)C(=O)O1

18
C6H8O4
H 0.039 -0.624 2.348
H 1.772 -0.713 0.657
H -0.600 -1.390 -2.524
O 0.039 0.580 -2.431
O -1.307 0.337 1.103
H -0.010 2.380 1.839
C -1.421 -0.255 -0.112
H 1.194 0.780 -0.110
C 0.026 0.180 1.612
C -0.097 -0.886 -0.502
C 0.446 1.471 2.267
H -0.893 0.811 -2.463
O 1.254 1.511 3.158
C 0.125 -0.764 -2.001
O -2.431 -0.221 -0.751
H 1.125 -1.111 -2.255
H -0.149 -1.943 -0.223
C 0.888 -0.143 0.387
SMILES: O=C[C@@H]1C[C@H](CO)C(=O)O1

28
C9H15NO2Si
H -0.475 1.895 1.458
C 1.162 -1.194 0.790
H -3.107 0.096 -1.418
H 1.027 0.418 -2.242
Si -0.878 0.974 -0.807
C -2.083 -0.270 -1.509
H 0.547 -1.776 -1.143
C -1.075 2.619 -1.669
C 1.200 -1.033 -0.683
C 1.533 -0.552 2.845
C -1.184 1.190 1.021
H -2.087 3.007 -1.542
H -1.097 0.249 1.565
H -2.190 1.582 1.184
H 1.595 1.078 -0.717
H -0.384 3.357 -1.260
O 2.642 -2.149 -2.032
C 0.879 0.380 -1.158
H 0.703 -2.293 3.844
H -2.027 -1.223 -0.980
H 1.897 0.149 3.573
O 1.680 -0.186 1.545
H -1.890 -0.459 -2.566
H -0.881 2.537 -2.739
H 0.245 -3.106 1.260
N 2.607 -1.332 -1.148
C 0.700 -2.189 1.591
C 0.939 -1.766 2.937
SMILES: C[Si](C)(C)C[C@@H](N=O)c1ccco1